## Conformers, computed (isolated molecules, atoms numbered as in the SMILES, hydrogens last, ±0.1 kcal/mol)

### NCc1nc(S[C@@]23CC[C@H]2CC[C@@H]2C[C@@H](S(N)(=O)=O)C[C@@H]2C3)no1

| conformer | shape | relative energy (kcal/mol) |
| --- | --- | --- |
| 1 | H25-N1-C2-C3 -59°; N1-C2-C3-N4 -2°; N4-C5-S6-C7 -179°; C5-S6-C7-C8 69°; C14-C15-S16-N17 -59° | 0.00 |
| 2 | H25-N1-C2-C3 57°; N1-C2-C3-N4 -4°; N4-C5-S6-C7 -178°; C5-S6-C7-C8 68°; C14-C15-S16-N17 -178° | 0.02 |
| 3 | H25-N1-C2-C3 -58°; N1-C2-C3-N4 -2°; N4-C5-S6-C7 30°; C5-S6-C7-C8 59°; C14-C15-S16-N17 -178° | 1.35 |
| 4 | H25-N1-C2-C3 64°; N1-C2-C3-N4 128°; N4-C5-S6-C7 -179°; C5-S6-C7-C8 68°; C14-C15-S16-N17 -59° | 1.80 |
| 5 | H25-N1-C2-C3 49°; N1-C2-C3-N4 -30°; N4-C5-S6-C7 32°; C5-S6-C7-C8 57°; C14-C15-S16-N17 -177° | 2.51 |

### COc1cnc2c(C(F)F)nncc2c1

| conformer | shape | relative energy (kcal/mol) |
| --- | --- | --- |
| 1 | C1-O2-C3-C4 180°; C6-C7-C8-F9 60° | 0.00 |
| 2 | C1-O2-C3-C4 -180°; C6-C7-C8-F9 -160° | 1.26 |
| 3 | C1-O2-C3-C4 0°; C6-C7-C8-F9 59° | 1.73 |
| 4 | C1-O2-C3-C4 -1°; C6-C7-C8-F9 80° | 3.12 |